Computed heats of reaction (isolated molecules, 298.15 K, ±0.03 eV):

reaction: ΔH (eV) | Gibbs energy of reaction (eV)
ClCOC1CCc2ocnc21 + chlorine, ClCl → ClCOC1c2ncoc2CC1Cl + hydrogen chloride, Cl: -1.214 | -1.179
ClCOC1CCc2ocnc21 + chlorine, ClCl → ClC(Cl)OC1CCc2ocnc21 + hydrogen chloride, Cl: -1.186 | -1.147
ClCOCc1nnon1 + methane, C → COCCl + Cc1nnon1: -0.015 | -0.124
ClCOCc1nnon1 + chlorine, ClCl → ClC(Cl)OCc1nnon1 + hydrogen chloride, Cl: -1.189 | -1.158
ClCOc1nnn[nH]1 + water, O → OCOc1nnn[nH]1 + hydrogen chloride, Cl: -0.210 | -0.157
ClCOc1nnn[nH]1 + chlorine, ClCl → ClC(Cl)Oc1nnn[nH]1 + hydrogen chloride, Cl: -1.064 | -1.035